## Enthalpies of isomers (computed, gas phase, 298.15 K)

### C10H16N4O2S (±3 kJ/mol)

isomer: enthalpy above the lowest of these (kJ/mol)
C=CCC(=O)N([C@H](O)c1nnns1)C(C)(C)C: 203
CN[C@H]1CCC[C@H]1S(=O)(=O)Nc1ccnnc1: 171
O=S(=O)(Nc1nccnn1)C1CCCCCC1: 144
CN(c1cnncn1)S(=O)(=O)C1CCCCC1: 143
O=S(=O)(Nc1cn[nH]c1)[C@H]1C[C@@H]2CCN[C@@H]2C1: 111
O=S(=O)(Nc1ccncn1)[C@H]1CCCCCN1: 55
O=C(Nc1cnsn1)N[C@H]1CCCCOCC1: 22
CCO[C@H]1CCN[C@H](C(=O)Nc2ncns2)C1: 0

### C5H10N2O (±0.8 kJ/mol)

ON[C@H]1N[C@H]2CC[C@@H]12: 8
ON[C@H]1N[C@@H]2CC[C@H]12: 0

### C11H18ClN5OS (±1.2 kJ/mol)

CC(C)[C@H]1C[C@@H](Cl)CN(C(=O)Nc2nnsn2)[C@@H]1C: 13
CC(C)[C@H]1C[C@H](Cl)CN(C(=O)Nc2nnsn2)[C@@H]1C: 11
CC(C)[C@H]1C[C@H](Cl)CN(C(=O)Nc2nnsn2)[C@H]1C: 4
CC(C)[C@H]1C[C@@H](Cl)CN(C(=O)Nc2nnsn2)[C@H]1C: 0